Computed bonds broken and formed (gas phase, 298.15 K, bond dissociation enthalpies in kcal/mol, ±0.6 kcal/mol)

COC(=O)CN=Cc1ccco1 + Br -> COC(=O)CBr + N=Cc1ccco1: ΔH 3.0 kcal/mol
  broken: C-N in COC(=O)CN=Cc1ccco1 71.1, Br-H in Br 87.2
  formed: C-Br in COC(=O)CBr 62.8, N-H in N=Cc1ccco1 92.5